Calculated bond lengths and angles of CN(C)C#CCCC#N (isolated molecules, atoms numbered as in the SMILES, hydrogens last):

bond    length (Å)
C1-N2   1.458
N2-C3   1.457
N2-C4   1.351
C4#C5   1.209
C5-C6   1.460
C6-C7   1.536
C7-C8   1.463
C8#N9   1.156
C1-H10  1.088
C1-H11  1.095
C1-H12  1.086
C3-H13  1.088
C3-H14  1.095
C3-H15  1.086
C6-H16  1.090
C6-H17  1.090
C7-H18  1.089
C7-H19  1.089

angle     value (degrees)
C1-N2-C3  113.5
C1-N2-C4  114.5
C3-N2-C4  114.5
N2-C4-C5  179.4
C4-C5-C6  176.2
C5-C6-C7  111.7
C6-C7-C8  111.3
C7-C8-N9  178.2